Isomers (calculated, gas phase, 298.15 K, from a machine-learned potential, ±1.3 kJ/mol)

C12H10N2O4

isomer	enthalpy above the lowest of these (kJ/mol)
COC(=O)CC(=O)O/N=C\c1ccc(C#N)cc1	14.2
COC(=O)CC(=O)O/N=C/c1ccc(C#N)cc1	0.0

C16H21F3N2O3

isomer	enthalpy above the lowest of these (kJ/mol)
CN[C@@]1(C(=O)OC)CCCC[C@H]1O[C@@H](c1cccnc1)C(F)(F)F	3.0
CN[C@@]1(C(=O)OC)CCCC[C@@H]1O[C@@H](c1cccnc1)C(F)(F)F	1.8
CN[C@@]1(C(=O)OC)CCCC[C@@H]1O[C@H](c1cccnc1)C(F)(F)F	0.5
CN[C@@]1(C(=O)OC)CCCC[C@H]1O[C@H](c1cccnc1)C(F)(F)F	0.0

C5H10O4Si

isomer	enthalpy above the lowest of these (kJ/mol)
COCC(=O)OC(=O)C[SiH3]	77.2
O=C(O)CC(=O)C[C@@H](O)[SiH3]	41.9
CC(=O)OCC(=O)OC[SiH3]	39.8
CC(=O)O[C@@H](O)C(=O)C[SiH3]	25.8
COC(=O)COC(=O)C[SiH3]	22.6
CC(=O)OCOC(=O)C[SiH3]	0.0

C11H11NO4

isomer	enthalpy above the lowest of these (kJ/mol)
O=C(O)CCC(=O)/N=C\Oc1ccccc1	10.9
O=C(O)CCC(=O)/N=C/Oc1ccccc1	0.0